Reaction energies, computed (isolated molecules, 298.15 K, from a machine-learned potential, ±0.7 kcal/mol)

reaction: type | reaction enthalpy (kcal/mol) | Gibbs energy of reaction (kcal/mol) | log10 K
- COc1c[nH]c(C(=O)O)n1 → COc1c[nH]cn1 + O=C=O: loss of carbon dioxide | -1.6 | -12.6 | 9.2
- COc1c[nH]c(C(=O)O)n1 + ClCl → O=C(O)c1nc(OCCl)c[nH]1 + Cl: chlorination of a saturated carbon | -29.7 | -28.9 | 21.1
- COc1c[nH]c(C(=O)O)n1 + CN → CNC(=O)c1nc(OC)c[nH]1 + O: condensation of the acid with methylamine | -10.5 | -10.3 | 7.6
- COc1c[nH]c(C(=O)O)n1 + ClCl → COc1nc(C(=O)O)[nH]c1Cl + Cl: chlorination of the aromatic ring | -24.5 | -24.2 | 17.7
- COc1c[nH]c(C(=O)O)n1 + CO → COC(=O)c1nc(OC)c[nH]1 + O: esterification with methanol | -3.6 | -2.6 | 1.9
- COc1c[nH]c(C(=O)O)n1 + O[N+](=O)[O-] → COc1nc(C(=O)O)[nH]c1[N+](=O)[O-] + O: nitration of the aromatic ring with nitric acid | -25.0 | -23.6 | 17.3
- COc1c[nH]c(C(=O)O)n1 + C → COc1c[nH]c(C)n1 + O=CO: exchange of groups with methane | 10.1 | 6.9 | -5.0
- COc1c[nH]c(C(C)(C)C)n1 + ClCl → COc1c[nH]c(C(C)(C)CCl)n1 + Cl: chlorination of a saturated carbon | -29.7 | -29.0 | 21.2
- COc1c[nH]c(C(C)(C)C)n1 + C → CC(C)C + COc1c[nH]c(C)n1: exchange of groups with methane | 4.2 | 1.6 | -1.2
- COc1c[nH]c(C(C)(C)C)n1 + ClCl → CC(C)(C)c1nc(OCCl)c[nH]1 + Cl: chlorination of a saturated carbon | -31.9 | -30.8 | 22.6
- COc1c[nH]c(C(C)(C)C)n1 + O[N+](=O)[O-] → COc1nc(C(C)(C)C)[nH]c1[N+](=O)[O-] + O: nitration of the aromatic ring with nitric acid | -31.5 | -29.6 | 21.7
- COc1c[nH]c(C(C)(C)C)n1 + ClCl → COc1nc(C(C)(C)C)[nH]c1Cl + Cl: chlorination of the aromatic ring | -26.2 | -25.7 | 18.9
- COc1c[nH]c(C(C)(C)C)n1 + C → CC + COc1c[nH]c(C(C)C)n1: exchange of groups with methane | 4.5 | 3.1 | -2.2
- COc1c[nH]c(C(C)=O)n1 + ClCl → COc1c[nH]c(C(=O)CCl)n1 + Cl: chlorination of a saturated carbon | -23.8 | -23.0 | 16.9
- COc1c[nH]c(C(C)=O)n1 + [H][H] → COc1c[nH]c(C(C)O)n1: hydrogenation of the C=O bond | -9.6 | -0.8 | 0.6
- COc1c[nH]c(C(C)=O)n1 + ClCl → COc1nc(C(C)=O)[nH]c1Cl + Cl: chlorination of the aromatic ring | -25.0 | -24.7 | 18.1
- COc1c[nH]c(C(C)=O)n1 + C → CC + COc1c[nH]c(C=O)n1: exchange of groups with methane | 10.7 | 10.5 | -7.7
- COc1c[nH]c(C(C)=O)n1 + C#N → COc1c[nH]c(C(C)(O)C#N)n1: addition of hydrogen cyanide to the carbonyl group | -4.1 | 7.5 | -5.5
- COc1c[nH]c(C(C)=O)n1 + CN → CN=C(C)c1nc(OC)c[nH]1 + O: imine formation with methylamine | -1.7 | -0.4 | 0.3
- COc1c[nH]c(C(C)=O)n1 + O[N+](=O)[O-] → COc1nc(C(C)=O)[nH]c1[N+](=O)[O-] + O: nitration of the aromatic ring with nitric acid | -26.2 | -24.7 | 18.1
- COc1c[nH]c(C(C)=O)n1 + CO → COc1c[nH]c(C(C)(O)OC)n1: addition of methanol to the carbonyl group | -5.0 | 8.6 | -6.3